Tautomers, calculated (gas phase, 298.15 K, from a machine-learned potential, ±0.02 eV)

tautomer A: tautomer B; ΔH (A to B) (eV); ΔG (A to B) (eV); B at equilibrium (%)
NC(=O)CC#CCF: N=C(O)CC#CCF; 0.528; 0.546; <1
NC(=O)CC#CCF: NC(O)=CC#CCF; 0.645; 0.664; <1
C=CC(N)NC=CCC#N: C=CC(N)N=CCCC#N; -0.185; -0.211; >99
CC#CC=C(C(N)=O)C1CC1: CC#CC=C(C(=N)O)C1CC1; 0.554; 0.559; <1
CC(=O)OC1CCN(C(F)(F)F)C1: C=C(O)OC1CCN(C(F)(F)F)C1; 1.141; 1.166; <1
C=CCCN(C)C(=O)CP(C)C: C=CCCN(C)C(O)=CP(C)C; 0.794; 0.789; <1